**Tautomeric equilibria, calculated (isolated molecules, 298.15 K, machine-learned potential, ±0.02 eV)**

| tautomer A | tautomer B | ΔH (A to B) (eV) | ΔG (A to B) (eV) |
| --- | --- | --- | --- |
| CCC(=O)Cc1ccc([N+](=O)[O-])cc1 | CCC(O)=Cc1ccc([N+](=O)[O-])cc1 | 0.325 | 0.345 |
| CCC(=O)Cc1ccc([N+](=O)[O-])cc1 | CC=C(O)Cc1ccc([N+](=O)[O-])cc1 | 0.446 | 0.433 |
| CCCC(=O)Cc1ccccc1 | CCC=C(O)Cc1ccccc1 | 0.480 | 0.469 |
| CCCC(=O)Cc1ccccc1 | CCCC(O)=Cc1ccccc1 | 0.338 | 0.344 |